## Isomers (computed, gas phase, 298.15 K, machine-learned potential, ±0.9 kJ/mol)

### C8H15NO

isomer: ΔH relative to the lowest isomer listed (kJ/mol)
C=CCN(C)/C=C/CCO: 0
C=CCN(C)/C=C\CCO: 14

### C3H3F

C#CCF: 0
C=C=CF: 0
CC#CF: 45

### C4H2F2O

Fc1ccc(F)o1: 0
Fc1cocc1F: 36